Bond dissociation enthalpies (calculated, isolated molecules, 298.15 K, ±0.5 kcal/mol)

C#CCC#CC[N+](=O)[O-]

bond	radicals formed	bond dissociation enthalpy (kcal/mol)
C-H	[C]#CCC#CC[N+](=O)[O-] + hydrogen atom, [H]	133.8
C-C	[C]#CCC#C + [CH2][N+](=O)[O-]	120.7
C-C	C#C[CH2] + [C]#CC[N+](=O)[O-]	112.4
C-C	[C]#C + [CH2]C#CC[N+](=O)[O-]	111.0
C-H	C#CCC#C[CH][N+](=O)[O-] + hydrogen atom, [H]	86.6
C-H	C#C[CH]C#CC[N+](=O)[O-] + hydrogen atom, [H]	81.1
C-N	C#CCC#C[CH2] + O=[N+][O-]	45.4

CSc1ccnc(O)n1

bond	radicals formed	bond dissociation enthalpy (kcal/mol)
C-O	CSc1ccn[c]n1 + hydroxyl radical, [OH]	118.1
C-H	CSc1[c]cnc(O)n1 + hydrogen atom, [H]	116.4
C-H	CSc1c[c]nc(O)n1 + hydrogen atom, [H]	108.1
O-H	CSc1ccnc([O])n1 + hydrogen atom, [H]	102.3
C-H	[CH2]Sc1ccnc(O)n1 + hydrogen atom, [H]	95.3
C-S	C[S] + Oc1n[c]ccn1	85.9
C-S	methyl radical, [CH3] + Oc1nccc([S])n1	77.7

Nc1ncccc1Br

bond	radicals formed	bond dissociation enthalpy (kcal/mol)
C-H	Nc1nc[c]cc1Br + hydrogen atom, [H]	114.5
C-H	Nc1ncc[c]c1Br + hydrogen atom, [H]	113.2
C-H	Nc1n[c]ccc1Br + hydrogen atom, [H]	108.0
C-N	amino radical, [NH2] + Brc1[c]nccc1	107.6
N-H	[NH]c1ncccc1Br + hydrogen atom, [H]	97.6
C-Br	Nc1[c]cccn1 + bromine atom, [Br]	82.9

COC(=O)NC(N)=S

bond	radicals formed	bond dissociation enthalpy (kcal/mol)
C-O	methoxy radical, C[O] + NC(=S)N[C]=O	102.1
C-N	COC([NH])=O + N[C]=S	101.5
C-N	COC(=O)N[C]=S + amino radical, [NH2]	101.1
C-H	[CH2]OC(=O)NC(N)=S + hydrogen atom, [H]	100.1
N-H	COC(=O)NC([NH])=S + hydrogen atom, [H]	99.7
N-H	COC(=O)[N]C(N)=S + hydrogen atom, [H]	97.2
C-N	CO[C]=O + [NH]C(N)=S	95.8
C-O	methyl radical, [CH3] + NC(=S)NC([O])=O	79.7